Computed conformers (isolated molecules, atoms numbered as in the SMILES, hydrogens last, ±0.004 eV):

COCCSC(=O)C[Si](C)(C)C:

| conformer | shape | relative energy (eV) |
| --- | --- | --- |
| 1 | C1-O2-C3-C4 173°; O2-C3-C4-S5 -66°; C3-C4-S5-C6 -78°; C4-S5-C6-O7 -5°; S5-C6-C8-Si9 -96° | 0.000 |
| 2 | C1-O2-C3-C4 176°; O2-C3-C4-S5 177°; C3-C4-S5-C6 82°; C4-S5-C6-O7 -2°; S5-C6-C8-Si9 -105° | 0.011 |
| 3 | C1-O2-C3-C4 -174°; O2-C3-C4-S5 69°; C3-C4-S5-C6 84°; C4-S5-C6-O7 -1°; S5-C6-C8-Si9 -101° | 0.016 |
| 4 | C1-O2-C3-C4 -80°; O2-C3-C4-S5 179°; C3-C4-S5-C6 -82°; C4-S5-C6-O7 0°; S5-C6-C8-Si9 103° | 0.030 |
| 5 | C1-O2-C3-C4 83°; O2-C3-C4-S5 -177°; C3-C4-S5-C6 82°; C4-S5-C6-O7 0°; S5-C6-C8-Si9 -95° | 0.035 |

CP(C)[C@H]1C[N@]1Cc1ccccc1:

| conformer | shape | relative energy (eV) |
| --- | --- | --- |
| 1 | C1-P2-C4-C5 -34°; C5-N6-C7-C8 -152°; N6-C7-C8-C9 -67° | 0.000 |
| 2 | C1-P2-C4-C5 -153°; C5-N6-C7-C8 -151°; N6-C7-C8-C9 -63° | 0.017 |
| 3 | C1-P2-C4-C5 109°; C5-N6-C7-C8 -150°; N6-C7-C8-C9 -62° | 0.018 |
| 4 | C1-P2-C4-C5 -32°; C5-N6-C7-C8 85°; N6-C7-C8-C9 -120° | 0.045 |
| 5 | C1-P2-C4-C5 106°; C5-N6-C7-C8 87°; N6-C7-C8-C9 46° | 0.071 |

C#Cc1cccc(CCCc2ccccc2)c1:

| conformer | shape | relative energy (eV) |
| --- | --- | --- |
| 1 | C6-C7-C8-C9 -64°; C7-C8-C9-C10 -60°; C8-C9-C10-C11 -60°; C9-C10-C11-C12 117° | 0.000 |
| 2 | C6-C7-C8-C9 -117°; C7-C8-C9-C10 61°; C8-C9-C10-C11 61°; C9-C10-C11-C12 -117° | 0.008 |
| 3 | C6-C7-C8-C9 -89°; C7-C8-C9-C10 179°; C8-C9-C10-C11 62°; C9-C10-C11-C12 -106° | 0.032 |
| 4 | C6-C7-C8-C9 94°; C7-C8-C9-C10 -177°; C8-C9-C10-C11 64°; C9-C10-C11-C12 -109° | 0.032 |

C=C(C)C[C@H](C#N)Cc1ccccc1:

| conformer | shape | relative energy (eV) |
| --- | --- | --- |
| 1 | C1-C2-C4-C5 -126°; C2-C4-C5-C6 -171°; C4-C5-C8-C9 60°; C5-C8-C9-C10 77° | 0.000 |
| 2 | C1-C2-C4-C5 -120°; C2-C4-C5-C6 -176°; C4-C5-C8-C9 -172°; C5-C8-C9-C10 -88° | 0.003 |
| 3 | C1-C2-C4-C5 107°; C2-C4-C5-C6 -64°; C4-C5-C8-C9 -67°; C5-C8-C9-C10 106° | 0.017 |
| 4 | C1-C2-C4-C5 18°; C2-C4-C5-C6 -172°; C4-C5-C8-C9 51°; C5-C8-C9-C10 -97° | 0.020 |
| 5 | C1-C2-C4-C5 120°; C2-C4-C5-C6 72°; C4-C5-C8-C9 -63°; C5-C8-C9-C10 -64° | 0.021 |

NC/C=N\OC(=O)C[SiH3]:

| conformer | shape | relative energy (eV) |
| --- | --- | --- |
| 1 | H10-N1-C2-C3 61°; N1-C2-C3-N4 -68°; C3-N4-O5-C6 180°; N4-O5-C6-O7 -178°; O5-C6-C8-Si9 -85° | 0.000 |
| 2 | H10-N1-C2-C3 172°; N1-C2-C3-N4 71°; C3-N4-O5-C6 178°; N4-O5-C6-O7 178°; O5-C6-C8-Si9 -83° | 0.011 |
| 3 | H10-N1-C2-C3 60°; N1-C2-C3-N4 179°; C3-N4-O5-C6 179°; N4-O5-C6-O7 180°; O5-C6-C8-Si9 -84° | 0.011 |
| 4 | H10-N1-C2-C3 -57°; N1-C2-C3-N4 69°; C3-N4-O5-C6 180°; N4-O5-C6-O7 -1°; O5-C6-C8-Si9 -83° | 0.022 |

C[C@]1(C(=O)Nc2cnsc2C(=O)O)CCCNC1:

| conformer | shape | relative energy (eV) |
| --- | --- | --- |
| 1 | C1-C2-C3-O4 -32°; C2-C3-N5-C6 178°; C3-N5-C6-C7 17°; S9-C10-C11-O12 3°; C10-C11-O13-H24 -180°; C1 on C2 equatorial; C3 on C2 axial; hydrogen bond N5-H···N17 1.94 Å | 0.000 |
| 2 | C1-C2-C3-O4 109°; C2-C3-N5-C6 178°; C3-N5-C6-C7 0°; S9-C10-C11-O12 -179°; C10-C11-O13-H24 -180°; C1 on C2 axial; C3 on C2 equatorial; hydrogen bond N5-H···O12 2.00 Å | 0.004 |
| 3 | C1-C2-C3-O4 -45°; C2-C3-N5-C6 172°; C3-N5-C6-C7 -133°; S9-C10-C11-O12 29°; C10-C11-O13-H24 -178°; C1 on C2 equatorial; C3 on C2 axial; hydrogen bond N5-H···N17 1.93 Å | 0.140 |
| 4 | C1-C2-C3-O4 117°; C2-C3-N5-C6 178°; C3-N5-C6-C7 -1°; S9-C10-C11-O12 -180°; C10-C11-O13-H24 180°; hydrogen bond N5-H···O12 2.00 Å | 0.233 |
| 5 | C1-C2-C3-O4 104°; C2-C3-N5-C6 177°; C3-N5-C6-C7 3°; S9-C10-C11-O12 180°; C10-C11-O13-H24 180°; hydrogen bond N5-H···O12 2.00 Å | 0.248 |